**Tautomeric equilibria (computed, gas phase, 298.15 K, machine-learned potential, ±1.7 kJ/mol)**

tautomer A: tautomer B; ΔH (A to B) (kJ/mol); ΔG (A to B) (kJ/mol); B at equilibrium (%)
NC(=O)C1CCCNC1: N=C(O)C1CCCNC1; 47.0; 48.9; <1
NC(=O)C1CCCNC1: NC(O)=C1CCCNC1; 112.6; 110.0; <1